Calculated geometry (isolated molecules, Å, at the energy minimum)

CSc1ccc([Si](C)(C)C)o1, C8H14OSSi:

25
CSc1ccc([Si](C)(C)C)o1
H -2.1057 2.0784 1.7832
H -1.4752 0.5097 2.2947
C -0.3429 2.6164 -0.9179
H -2.3375 0.6576 0.7634
C 1.2161 2.2775 1.7092
H 2.1588 2.4741 1.1973
C -1.6365 1.1577 1.4329
H 2.5947 -2.7497 -0.5291
H -1.0092 2.1286 -1.6301
C 0.7006 -0.0959 -0.0368
C 0.6748 -1.9854 -1.1900
H -0.8058 3.5559 -0.6120
S 0.0272 -3.1131 -2.3371
H 1.4206 1.6270 2.5601
C -1.4776 -3.6076 -1.4632
H -1.2285 -4.0811 -0.5178
C 1.8513 -1.9732 -0.5062
O -0.0357 -0.8517 -0.9244
H 0.8444 3.2269 2.0976
Si -0.0316 1.5150 0.5530
H 0.5875 2.8494 -1.4361
H 2.6468 -0.3989 0.8867
H -2.1185 -2.7463 -1.3005
C 1.8690 -0.7504 0.2299
H -1.9871 -4.3209 -2.1067

Rotational constants (GHz): 1.586, 0.434, 0.395

CC(C)(C)c1cnccc1CCO, C11H17NO:

30
CC(C)(C)c1cnccc1CCO
H -1.7511 -0.7304 -2.7266
H 2.3595 0.0013 1.9638
H 0.2500 2.7754 0.6509
C 0.9612 -1.5392 -2.3719
H 1.9571 -0.6947 0.3936
O 1.1953 -2.4763 -1.3367
C 0.4544 0.6961 1.2255
H -3.8994 -0.8346 -1.5198
H -0.3751 0.1375 3.1723
H 0.3894 -2.5512 -0.8193
C 1.0210 2.0042 0.6534
N -3.1094 -0.2668 0.2943
C 0.6513 -0.1419 -1.8401
H 1.5129 0.2150 -1.2911
C -1.7836 -0.4923 -1.6715
C 0.0114 1.0168 2.6576
H -2.1343 0.3312 1.9709
C 1.5443 -0.3779 1.3457
C -1.9936 0.1015 0.9261
H 0.1567 -1.8835 -3.0270
H 1.8769 -1.5096 -2.9591
H -0.7454 1.8005 2.6868
C -2.9922 -0.5507 -1.0016
C -0.6120 -0.1236 -1.0063
H 1.3932 1.9055 -0.3624
H 1.8446 2.3503 1.2796
H 1.1393 -1.2654 1.8342
H 0.5135 0.5241 -2.6962
C -0.7139 0.2070 0.3601
H 0.8783 1.3716 3.2149

Rotational constants (GHz): 0.901, 0.780, 0.513

CC[C@@H]1CCN([C@@H](N)Nc2ccccc2)CS1, C13H21N3S:

38
CC[C@@H]1CCN([C@@H](N)Nc2ccccc2)CS1
C -1.0265 1.1702 -2.4018
H -0.2344 -1.6511 1.7144
H -0.1756 -1.0670 3.3845
S 2.3794 -0.7816 0.7053
H 1.8553 1.1185 -0.5961
H 0.1276 1.2336 2.6132
C 1.7140 -3.5991 2.1939
C -0.2599 0.4791 1.9049
C -1.8565 0.8767 -4.6549
C 2.2070 -2.3642 2.9383
N -0.2808 1.9083 -1.4889
C -2.3797 -0.7468 -2.9722
H 2.1325 -4.4993 2.6413
H -3.0556 -0.8747 -5.0086
H 0.6292 -3.6850 2.2334
C -0.5468 1.8472 -0.0787
H 1.8881 -2.4172 3.9827
H -1.9284 1.2343 -5.6726
H 0.0337 2.8116 -1.7989
C -1.1352 1.6109 -3.7257
H -1.3500 0.5326 1.9358
C 1.7165 -1.0305 2.3794
C -2.4910 -0.3060 -4.2846
N 0.1647 0.7460 0.5428
H 2.0089 -3.5739 1.1461
H -0.8530 3.8429 0.2365
H 2.0452 1.5458 1.1180
C 1.6050 0.8226 0.4197
N -0.1562 3.1460 0.4690
C 0.1992 -0.8963 2.3705
H 2.1315 -0.2302 3.0007
H -0.6494 2.5329 -4.0208
H -1.6107 1.6245 0.0845
H 3.2985 -2.3535 2.9442
C -1.6488 -0.0265 -2.0332
H -0.1228 3.0957 1.4789
H -2.8530 -1.6713 -2.6713
H -1.5220 -0.4051 -1.0299

Rotational constants (GHz): 0.723, 0.225, 0.197

O=C(O)[C@@H]1CC[C@H](Oc2ccccc2)C1, C12H14O3:

29
O=C(O)[C@@H]1CC[C@H](Oc2ccccc2)C1
H -0.9601 1.7741 -2.2452
H 1.9413 -2.5801 -0.1514
C 2.4244 -0.9006 -1.5023
H 2.6199 1.0247 0.5995
C -2.2782 -0.6607 0.0313
O 0.1450 -0.0451 -3.0008
H 0.9239 1.4828 0.4041
H -4.3811 -0.2949 -0.0242
H -2.2528 1.4792 3.2372
C 1.3128 -0.6690 0.6452
H 3.4632 -0.8634 -1.8226
C 0.5339 0.6657 -2.1121
C 1.6666 0.7297 0.1578
C -3.4608 0.6595 1.6683
O 0.0165 -1.0376 0.1704
H -2.2542 -1.2615 -0.8670
C -1.0807 -0.4375 0.7127
H 3.2462 -1.5390 0.4179
C -2.2664 0.8790 2.3381
C -3.4585 -0.1157 0.5098
H -4.3810 1.0860 2.0395
O -0.1563 1.7545 -1.7110
C -1.0704 0.3373 1.8689
H 1.8645 -1.4468 -2.2562
C 2.2924 -1.5519 -0.1099
H 2.4968 1.2814 -1.7751
H 1.3683 -0.7968 1.7272
H -0.1536 0.5279 2.4052
C 1.8382 0.5188 -1.3558

Rotational constants (GHz): 1.091, 0.459, 0.396

CC(C)(F)c1cccc(C(F)(F)F)c1NC(=O)c1nnncc1S, C14H12F4N4OS:

36
CC(C)(F)c1cccc(C(F)(F)F)c1NC(=O)c1nnncc1S
C -0.8442 -0.0015 0.9205
H -4.0142 0.4754 2.0436
C -2.2271 1.1044 3.0606
C 2.0426 -0.7716 1.9019
H 1.9635 -1.1632 0.8920
C 1.4000 0.5985 2.0226
C 1.9853 1.6132 1.0610
C 1.4182 -1.2284 -4.5803
H -2.7555 1.5422 3.8947
C 0.0240 0.1208 -1.3485
C -0.8415 1.1208 3.0382
C 0.6105 -0.7143 -2.4535
H 1.5792 -1.4706 2.5959
H 0.1241 1.8315 -3.2298
H 3.0626 1.6609 1.2106
N 0.8774 -1.9841 -2.1102
C -2.2437 -0.0398 0.9591
H 1.7793 1.3463 0.0290
C -0.1237 0.5646 1.9765
N 1.6674 -2.4694 -4.1984
N 1.3930 -2.8429 -2.9499
S 0.6069 1.3382 -4.3879
H 3.0973 -0.6764 2.1530
F -2.6350 -2.0105 -0.2700
H -0.0006 -1.5612 -0.2545
H 1.5539 2.5938 1.2507
C -2.9364 0.5132 2.0251
C -3.0083 -0.7275 -0.1418
F 1.7479 1.0523 3.3070
H 1.6650 -0.9964 -5.6085
F -2.8275 -0.1499 -1.3347
H -0.2966 1.5629 3.8564
F -4.3212 -0.7275 0.0952
N -0.1813 -0.5676 -0.2068
O -0.2146 1.3136 -1.4794
C 0.8734 -0.2495 -3.7395

Rotational constants (GHz): 0.301, 0.171, 0.137

C=CCO/C=C/CCl, C6H9ClO:

17
C=CCO/C=C/CCl
C -1.6828 -0.2372 0.1799
H -3.0794 0.2320 1.7289
H -3.5340 -1.1665 0.7391
O 0.6330 0.3507 0.5162
C -0.6696 0.3098 0.8593
C 3.3063 0.4197 -0.1189
H 4.3557 0.4657 -0.3678
H 0.6684 -1.2964 -0.7181
C -3.0589 -0.1905 0.7287
H 0.4112 0.2516 -1.5282
H -0.8285 0.7955 1.8128
C 2.4347 -0.1246 -0.9627
H 2.7709 -0.5290 -1.9100
H 2.9880 0.8278 0.8282
Cl -4.1373 0.8450 -0.2825
C 0.9669 -0.2424 -0.7245
H -1.5444 -0.7110 -0.7804

Rotational constants (GHz): 6.537, 0.526, 0.511